## Effects of one substituent, computed (isolated molecules, 298.15 K, ±0.019 eV)

### Bond dissociation enthalpy

{"substituent": "vinyl", "molecule": "C#CC(C)CCC=C", "product": "C#CC([CH2])C + [CH2]C=C", "bond_dissociation_enthalpy_ev": 3.318}
{"substituent": "dimethylamino", "molecule": "C#CC(C)CCN(C)C", "product": "C#CC([CH2])C + [CH2]N(C)C", "bond_dissociation_enthalpy_ev": 3.554}
{"substituent": "methylthio", "molecule": "C#CC(C)CCSC", "product": "C#CC([CH2])C + [CH2]SC", "bond_dissociation_enthalpy_ev": 3.617}
{"substituent": "formyl", "molecule": "C#CC(C)CCC=O", "product": "C#CC([CH2])C + [CH2]C=O", "bond_dissociation_enthalpy_ev": 3.683}
{"substituent": "mercapto", "molecule": "C#CC(C)CCS", "product": "C#CC([CH2])C + [CH2]S", "bond_dissociation_enthalpy_ev": 3.690}
{"substituent": "cyclopropyl", "molecule": "C#CC(C)CCC1CC1", "product": "C#CC([CH2])C + [CH2]C1CC1", "bond_dissociation_enthalpy_ev": 3.823}
{"substituent": "carboxy", "molecule": "C#CC(C)CCC(=O)O", "product": "C#CC([CH2])C + [CH2]C(=O)O", "bond_dissociation_enthalpy_ev": 3.828}
{"substituent": "hydroxy", "molecule": "C#CC(C)CCO", "product": "C#CC([CH2])C + [CH2]O", "bond_dissociation_enthalpy_ev": 3.829}
{"substituent": "methyl", "molecule": "C#CC(C)CCC", "product": "C#CC([CH2])C + [CH2]C", "bond_dissociation_enthalpy_ev": 3.906}
{"substituent": "ethyl", "molecule": "C#CC(C)CCCC", "product": "C#CC([CH2])C + [CH2]CC", "bond_dissociation_enthalpy_ev": 3.922}
{"substituent": "H", "molecule": "C#CC(C)CC", "product": "C#CC([CH2])C + [CH3]", "bond_dissociation_enthalpy_ev": 3.948}
{"substituent": "bromo", "molecule": "C#CC(C)CCBr", "product": "C#CC([CH2])C + [CH2]Br", "bond_dissociation_enthalpy_ev": 3.979}

### Deprotonation enthalpy

{"substituent": "cyanomethyl", "molecule": "N#CCC(O)CC#N", "product": "N#C[CH-]C(O)CC#N", "deprotonation_enthalpy_ev": 15.308}
{"substituent": "mercapto", "molecule": "N#CCC(O)S", "product": "N#C[CH-]C(O)S", "deprotonation_enthalpy_ev": 15.494}
{"substituent": "2-oxopropyl", "molecule": "CC(=O)CC(O)CC#N", "product": "CC(=O)CC(O)[CH-]C#N", "deprotonation_enthalpy_ev": 15.646}
{"substituent": "propargyl", "molecule": "C#CCC(O)CC#N", "product": "C#CCC(O)[CH-]C#N", "deprotonation_enthalpy_ev": 15.694}
{"substituent": "benzyl", "molecule": "N#CCC(O)Cc1ccccc1", "product": "N#C[CH-]C(O)Cc1ccccc1", "deprotonation_enthalpy_ev": 15.722}
{"substituent": "allyl", "molecule": "C=CCC(O)CC#N", "product": "C=CCC(O)[CH-]C#N", "deprotonation_enthalpy_ev": 15.735}
{"substituent": "methoxy", "molecule": "COC(O)CC#N", "product": "COC(O)[CH-]C#N", "deprotonation_enthalpy_ev": 15.747}
{"substituent": "H", "molecule": "N#CCCO", "product": "N#C[CH-]CO", "deprotonation_enthalpy_ev": 15.772}

{"substituent": "sulfooxy", "molecule": "CS(=O)(=O)CCCCOS(=O)(=O)O", "product": "CS(=O)(=O)[CH-]CCCOS(=O)(=O)O", "deprotonation_enthalpy_ev": 15.093}
{"substituent": "cyano", "molecule": "CS(=O)(=O)CCCCC#N", "product": "CS(=O)(=O)[CH-]CCCC#N", "deprotonation_enthalpy_ev": 15.528}
{"substituent": "nitrooxy", "molecule": "CS(=O)(=O)CCCCO[N+](=O)[O-]", "product": "CS(=O)(=O)[CH-]CCCO[N+](=O)[O-]", "deprotonation_enthalpy_ev": 15.600}
{"substituent": "hydroxymethyl", "molecule": "CS(=O)(=O)CCCCCO", "product": "CS(=O)(=O)[CH-]CCCCO", "deprotonation_enthalpy_ev": 15.634}
{"substituent": "mercapto", "molecule": "CS(=O)(=O)CCCCS", "product": "CS(=O)(=O)[CH-]CCCS", "deprotonation_enthalpy_ev": 15.696}
{"substituent": "phenyl", "molecule": "CS(=O)(=O)CCCCc1ccccc1", "product": "CS(=O)(=O)[CH-]CCCc1ccccc1", "deprotonation_enthalpy_ev": 15.780}
{"substituent": "formyl", "molecule": "CS(=O)(=O)CCCCC=O", "product": "CS(=O)(=O)[CH-]CCCC=O", "deprotonation_enthalpy_ev": 15.781}
{"substituent": "benzyl", "molecule": "CS(=O)(=O)CCCCCc1ccccc1", "product": "CS(=O)(=O)[CH-]CCCCc1ccccc1", "deprotonation_enthalpy_ev": 15.795}
{"substituent": "carbamoyl", "molecule": "CS(=O)(=O)CCCCC(N)=O", "product": "CS(=O)(=O)[CH-]CCCC(N)=O", "deprotonation_enthalpy_ev": 15.796}
{"substituent": "fluoro", "molecule": "CS(=O)(=O)CCCCF", "product": "CS(=O)(=O)[CH-]CCCF", "deprotonation_enthalpy_ev": 15.863}
{"substituent": "isopropyl", "molecule": "CC(C)CCCCS(C)(=O)=O", "product": "CC(C)CCC[CH-]S(C)(=O)=O", "deprotonation_enthalpy_ev": 15.930}
{"substituent": "ethyl", "molecule": "CCCCCCS(C)(=O)=O", "product": "CCCCC[CH-]S(C)(=O)=O", "deprotonation_enthalpy_ev": 15.974}